## Computed conformers of CC(=O)C(=O)CP(C)C (gas phase, atoms numbered as in the SMILES, hydrogens last, from a machine-learned potential, ±0.4 kJ/mol)

conformer: shape | ΔE (kJ/mol)
1: C1-C2-C4-O5 3°; C2-C4-C6-P7 95°; C4-C6-P7-C8 -44° | 0.00
2: C1-C2-C4-O5 -12°; C2-C4-C6-P7 -88°; C4-C6-P7-C8 -80° | 3.88
3: C1-C2-C4-O5 3°; C2-C4-C6-P7 97°; C4-C6-P7-C8 -170° | 7.69